Computed positions (Å), displacements from the relaxed shape (Å), forces (eV/Å, ±0.009) and work on the way back, half of force times distance (eV), distorted molecules. Atoms in the order of the SMILES, hydrogens last

C=CC=C=CC(F)(F)F

atom x y z dx dy dz Fx Fy Fz work
C1 -2.234 0.282 2.232 -0.020 0.022 0.006 1.368 -1.480 -0.883 0.033
C2 -1.488 0.434 1.104 -0.002 -0.006 -0.016 -0.878 0.657 1.352 0.012
C3 -0.672 -0.617 0.554 0.002 0.002 0.023 0.295 -0.521 -0.620 0.007
C4 0.069 -0.472 -0.530 0.011 -0.010 0.015 -0.255 0.010 0.044 0.001
C5 0.783 -0.287 -1.612 -0.012 0.016 -0.001 -0.642 -0.562 -0.304 0.000
C6 2.192 0.172 -1.537 -0.028 0.030 -0.001 0.363 -2.395 -0.170 0.041
F7 3.023 -0.747 -2.141 -0.010 0.018 -0.045 -0.499 0.380 0.371 0.002
F8 2.355 1.269 -2.196 -0.049 -0.017 0.011 0.401 1.876 -0.615 0.029
F9 2.621 0.295 -0.294 -0.014 -0.041 -0.007 0.163 0.392 0.273 0.010
H10 -2.202 -0.695 2.751 0.028 -0.001 0.015 -0.194 0.712 -0.307 0.005
H11 -2.787 1.068 2.672 0.019 0.008 0.029 -0.446 0.609 0.207 -0.001
H12 -1.451 1.407 0.629 0.026 0.007 0.010 -0.021 -0.094 -0.123 0.001
H13 -0.714 -1.595 1.031 -0.037 -0.006 0.016 0.118 0.158 -0.033 0.003
H14 0.407 -0.513 -2.631 -0.012 -0.024 -0.023 0.227 0.258 0.808 0.014

Sum of the work: 0.158 eV. Energy above the relaxed shape: 0.158 eV

CO/C(CCF)=N\Cc1ccc(OC)cc1

atom x y z dx dy dz Fx Fy Fz work
C1 0.255 -3.768 3.038 -0.008 -0.030 0.020 1.117 -0.800 -1.590 0.008
O2 0.055 -2.912 1.900 0.043 -0.052 -0.027 -0.576 -0.170 0.637 0.017
C3 0.723 -1.717 1.816 -0.058 0.032 0.038 1.757 -4.293 1.975 0.082
C4 1.958 -1.531 2.603 0.001 0.026 -0.086 0.376 -1.065 4.187 0.194
C5 2.681 -0.212 2.360 -0.017 0.067 -0.012 -0.596 -2.760 -1.323 0.079
F6 3.717 -0.130 3.196 -0.058 0.046 -0.053 1.614 0.186 1.273 0.076
N7 0.498 -0.930 0.943 -0.025 -0.030 0.067 -2.391 4.387 -5.618 0.224
C8 -0.623 -1.129 -0.078 0.005 0.021 -0.104 -1.595 -1.078 5.343 0.293
C9 -0.981 0.024 -0.899 -0.058 0.012 -0.010 2.088 -0.559 1.022 0.069
C10 -2.161 0.043 -1.547 -0.057 0.036 0.090 -1.222 0.576 -2.143 0.051
C11 -2.400 1.106 -2.441 0.013 0.065 0.060 -5.669 -4.001 -0.624 0.186
C12 -1.574 2.086 -2.652 -0.040 -0.032 -0.014 3.759 4.608 0.268 0.151
O13 -1.941 3.106 -3.495 -0.018 0.015 0.015 -1.875 -1.317 -0.379 -0.004
C14 -1.116 4.167 -3.697 -0.075 -0.014 -0.018 3.525 0.640 1.363 0.149
C15 -0.399 2.162 -1.885 -0.043 0.019 0.018 1.927 -0.901 1.003 0.041
C16 -0.079 1.045 -1.015 -0.018 -0.043 0.019 1.150 3.491 -1.139 0.096
H17 1.299 -4.147 3.003 0.023 -0.013 0.012 -0.652 0.009 0.139 0.007
H18 0.120 -3.269 3.957 0.033 -0.028 -0.015 -0.398 0.649 1.005 0.023
H19 -0.441 -4.611 2.932 0.003 -0.058 0.026 0.249 0.468 0.014 0.013
H20 1.603 -1.555 3.701 -0.028 -0.020 -0.030 0.658 0.194 -1.183 -0.007
H21 2.730 -2.404 2.624 0.086 -0.004 0.032 -1.433 1.380 -0.645 0.075
H22 3.031 -0.384 1.357 -0.055 -0.100 -0.001 0.365 0.987 -0.634 0.059
H23 2.077 0.629 2.483 0.012 0.035 -0.025 -1.052 1.246 -0.114 -0.017
H24 -1.594 -1.313 0.618 -0.083 0.056 -0.015 1.950 -0.081 -1.593 0.071
H25 -0.412 -2.056 -0.559 0.035 -0.007 0.015 0.018 -0.542 -0.765 0.004
H26 -2.831 -0.818 -1.545 -0.036 0.004 -0.007 0.057 0.413 0.279 0.001
H27 -3.397 1.116 -3.035 -0.070 0.075 0.042 1.814 -0.053 1.072 0.043
H28 -1.511 4.925 -4.344 -0.003 0.090 0.063 -0.581 -0.177 -0.496 0.023
H29 -0.098 3.826 -4.050 -0.026 -0.024 0.006 -0.968 0.341 -0.205 -0.008
H30 -0.840 4.679 -2.743 0.057 -0.045 0.000 -0.503 -0.176 -0.356 0.010
H31 0.377 2.990 -1.953 0.039 0.025 0.033 -1.368 -1.137 -0.047 0.042
H32 0.899 1.113 -0.446 0.048 0.004 0.010 -1.540 -0.465 -0.727 0.042

Sum of the work: 2.093 eV. Energy above the relaxed shape: 2.100 eV